Stick-man cut from gold, Au36, computed

Root-mean-square spreads of the atoms along three axes (Å): as cut 6.1 × 2.4 × 1.2, relaxed 3.9 × 2.2 × 1.5

Energy released: 14.7 eV, error not measured

As cut (Å):
Au (-6.03, 2.04, 4.05); Au (-4.05, 0.02, -4.03); Au (-4.05, -0.04, 4.04); Au (-4.04, 2.05, -6.10); Au (-4.06, 2.01, 6.09); Au (-2.02, -2.04, 12.11); Au (-2.01, -0.01, -6.06); Au (-2.03, -0.03, -1.99); Au (-2.04, -0.02, 2.02); Au (-1.99, -0.03, 6.07); Au (-2.02, 0.02, 10.12); Au (-2.01, 2.04, -4.07); Au (-2.05, 2.00, -0.01); Au (-2.01, 2.02, 4.06); Au (-1.99, 2.04, 8.09); Au (-2.00, 1.98, 12.12); Au (0.01, -2.03, 10.11); Au (-0.02, 0.02, -4.03); Au (0.00, 0.02, 0.01); Au (0.01, 0.02, 4.03); Au (0.01, -0.00, 8.08); Au (-0.00, 0.03, 12.12); Au (-0.05, 2.03, -2.02); Au (0.03, 2.03, 2.00); Au (0.01, 2.03, 6.08); Au (-0.01, 2.00, 10.07); Au (2.00, 0.03, -6.05); Au (1.99, -0.06, -2.01); Au (2.04, -0.02, 6.06); Au (2.02, 0.04, 10.12); Au (2.02, 2.01, -4.05); Au (2.02, 2.02, 8.12); Au (2.03, 2.03, 12.15); Au (4.03, 0.02, -4.06); Au (4.02, 0.00, 8.09); Au (4.06, 2.01, -6.03)

Relaxed (Å):
Au -4.77 -1.84 3.82
Au -3.02 1.56 -1.80
Au -4.21 0.34 2.35
Au -2.50 3.88 -3.07
Au -3.63 0.30 5.03
Au -1.92 -0.24 9.97
Au -0.80 1.82 -3.48
Au -2.84 -0.43 0.05
Au -2.48 -1.83 2.34
Au -2.36 -2.09 5.05
Au -2.01 -0.38 7.20
Au -1.32 3.48 -0.66
Au -3.11 2.22 0.83
Au -2.47 2.22 3.40
Au -2.04 2.18 6.01
Au -1.74 2.07 8.63
Au -0.18 -1.90 8.82
Au -0.58 0.21 -1.35
Au -0.37 -0.69 1.17
Au -0.05 -1.87 3.54
Au 0.01 -2.10 6.20
Au 0.54 0.70 9.08
Au -0.36 2.32 1.62
Au 1.31 0.49 2.97
Au 0.05 2.52 4.31
Au 0.45 2.47 7.00
Au 1.56 1.63 -2.33
Au 1.68 0.79 0.31
Au 2.25 -1.29 4.83
Au 2.08 -1.09 7.58
Au 1.32 3.51 -0.26
Au 2.31 1.46 5.28
Au 2.83 1.54 7.97
Au 3.64 2.23 -0.75
Au 4.24 -0.13 6.29
Au 0.29 4.22 -2.68

Windmill cut from calcium oxide, Ca19O19

Root-mean-square spreads of the atoms along three axes (Å): as cut 4.4 × 3.2 × 1.1, relaxed 3.1 × 2.9 × 1.1

Energy released: 28.9 eV, ±2%